## Isomers, calculated (gas phase, 298.15 K, ±0.011 eV)

### C9H13NO3

| isomer | relative enthalpy (eV) |
| --- | --- |
| C=CC[C@@H]1C(=O)NC(=O)[C@H]1COC | 0.000 |
| C=CC[C@@H]1C(=O)NC(=O)[C@@H]1COC | 0.068 |

### C19H22FNS2

| isomer | relative enthalpy (eV) |
| --- | --- |
| C[C@@H](c1cccc(NCc2ccccc2F)c1)[C@@H]1CCSCS1 | 0.000 |
| C[C@@H](c1cccc(NCc2ccccc2F)c1)[C@H]1CCSCS1 | 0.108 |

### C13H18ClNO

| isomer | relative enthalpy (eV) |
| --- | --- |
| OCC[C@@H]1NC[C@@H](Cl)CCc2ccccc21 | 0.000 |
| OCC[C@@H]1NC[C@H](Cl)CCc2ccccc21 | 0.088 |

### C8H11NO2S

| isomer | relative enthalpy (eV) |
| --- | --- |
| C=C(CO/C=C/CC#N)[S@@](C)=O | 0.002 |
| C=C(CO/C=C\CC#N)[S@@](C)=O | 0.000 |